**Reaction thermochemistry (calculated, isolated molecules, 298.15 K, ±0.5 kcal/mol)**

reaction: ΔH (kcal/mol); ΔG (kcal/mol)
CC(=CN)C1CCC1 + water, O ⇌ CC(C(N)O)C1CCC1: -10.9; 1.2
CC(=CN)C1CCC1 + water, O ⇌ CC(O)(CN)C1CCC1: -11.0; 1.7
CC(=CN)C1CCC1 + chlorine, ClCl ⇌ NC=C(CCl)C1CCC1 + hydrogen chloride, Cl: -29.7; -28.5
CC(=CN)C1CCC1 + hydrogen bromide, Br ⇌ CC(Br)(CN)C1CCC1: -15.8; -3.7
C=COS(C)(=O)=O + hydrogen chloride, Cl ⇌ CS(=O)(=O)OCCCl: -14.4; -3.5
C=COS(C)(=O)=O + hydrogen, [H][H] ⇌ CCOS(C)(=O)=O: -32.4; -23.8
C=COS(C)(=O)=O + hydrogen bromide, Br ⇌ CS(=O)(=O)OCCBr: -16.8; -5.8
C=COS(C)(=O)=O + water, O ⇌ vinyl alcohol, C=CO + CS(=O)(=O)O: -1.3; -1.9
CC=CC(N)=O + bromine, BrBr ⇌ CC(Br)C(Br)C(N)=O: -25.2; -12.5
CC=CC(N)=O + hydrogen chloride, Cl ⇌ CCC(Cl)C(N)=O: -12.8; -1.0
CC=CC(N)=O + hydrogen, [H][H] ⇌ CCCC(N)=O: -26.9; -18.0
CC=CC(N)=O + hydrogen bromide, Br ⇌ CCC(Br)C(N)=O: -14.4; -2.5
NC=CC[SiH3] + chlorine, ClCl ⇌ NC=CC([SiH3])Cl + hydrogen chloride, Cl: -27.9; -27.0
NC=CC[SiH3] + hydrogen bromide, Br ⇌ NC(Br)CC[SiH3]: -17.0; -6.1
NC=CC[SiH3] + bromine, BrBr ⇌ NC(Br)C(Br)C[SiH3]: -28.8; -16.9
NC=CC[SiH3] + water, O ⇌ NCC(O)C[SiH3]: -7.9; 3.7